Conformers, calculated (gas phase, atoms numbered as in the SMILES, hydrogens last, machine-learned potential, ±0.4 kJ/mol)

C(=N/c1cccc2cnncc12)/N1CC[C@H]2CCCO[C@H]21:

{"conformer": "1", "shape": "C1-N2-C3-C4 -83°; N2-C1-N13-C14 -176°; C15 on C16 axial; N13 on C21 equatorial", "delta_e_kj_per_mol": 0.0}
{"conformer": "2", "shape": "C1-N2-C3-C4 -114°; N2-C1-N13-C14 13°; C15 on C16 axial; N13 on C21 equatorial", "delta_e_kj_per_mol": 0.6}
{"conformer": "3", "shape": "C1-N2-C3-C4 104°; N2-C1-N13-C14 -178°; C15 on C16 axial; N13 on C21 equatorial", "delta_e_kj_per_mol": 3.2}
{"conformer": "4", "shape": "C1-N2-C3-C4 -62°; N2-C1-N13-C14 -23°; C15 on C16 equatorial; N13 on C21 axial", "delta_e_kj_per_mol": 3.6}

C(=N/c1cccc2cnncc12)/N1CC[C@H]2CCCO[C@@H]21:

{"conformer": "1", "shape": "C1-N2-C3-C4 -120°; N2-C1-N13-C14 20°; C15 on C16 equatorial; N13 on C21 equatorial", "delta_e_kj_per_mol": 0.0}
{"conformer": "2", "shape": "C1-N2-C3-C4 63°; N2-C1-N13-C14 24°; C15 on C16 equatorial; N13 on C21 equatorial", "delta_e_kj_per_mol": 0.1}
{"conformer": "3", "shape": "C1-N2-C3-C4 64°; N2-C1-N13-C14 -168°; C15 on C16 equatorial; N13 on C21 equatorial", "delta_e_kj_per_mol": 5.8}
{"conformer": "4", "shape": "C1-N2-C3-C4 -119°; N2-C1-N13-C14 -166°; C15 on C16 equatorial; N13 on C21 equatorial", "delta_e_kj_per_mol": 6.3}

C(=N\c1cccc2cnncc12)/N1CC[C@H]2CCCO[C@H]21:

{"conformer": "1", "shape": "C1-N2-C3-C4 45°; N2-C1-N13-C14 6°; C15 on C16 axial; N13 on C21 equatorial", "delta_e_kj_per_mol": 0.0}
{"conformer": "2", "shape": "C1-N2-C3-C4 -45°; N2-C1-N13-C14 5°; C15 on C16 axial; N13 on C21 equatorial", "delta_e_kj_per_mol": 0.6}
{"conformer": "3", "shape": "C1-N2-C3-C4 -43°; N2-C1-N13-C14 -7°; C15 on C16 equatorial; N13 on C21 axial", "delta_e_kj_per_mol": 3.4}
{"conformer": "4", "shape": "C1-N2-C3-C4 46°; N2-C1-N13-C14 -2°", "delta_e_kj_per_mol": 12.6}

C(=N\c1cccc2cnncc12)/N1CC[C@H]2CCCO[C@@H]21:

{"conformer": "1", "shape": "C1-N2-C3-C4 -43°; N2-C1-N13-C14 7°; C15 on C16 equatorial; N13 on C21 equatorial", "delta_e_kj_per_mol": 0.0}
{"conformer": "2", "shape": "C1-N2-C3-C4 45°; N2-C1-N13-C14 -153°; C15 on C16 equatorial; N13 on C21 equatorial", "delta_e_kj_per_mol": 12.3}
{"conformer": "3", "shape": "C1-N2-C3-C4 -43°; N2-C1-N13-C14 5°", "delta_e_kj_per_mol": 21.5}
{"conformer": "4", "shape": "C1-N2-C3-C4 43°; N2-C1-N13-C14 2°", "delta_e_kj_per_mol": 22.9}
{"conformer": "5", "shape": "C1-N2-C3-C4 46°; N2-C1-N13-C14 8°", "delta_e_kj_per_mol": 23.2}

C(=N/c1cccc2cocc12)/[C@H]1C[C@H]2NCN[C@@H]3OCO[C@]23C1:

{"conformer": "1", "shape": "C1-N2-C3-C4 -87°; N2-C1-C12-C13 125°", "delta_e_kj_per_mol": 0.0}
{"conformer": "2", "shape": "C1-N2-C3-C4 -101°; N2-C1-C12-C13 125°; C13 on C14 equatorial; O19 on C18 axial; O21 on C22 equatorial; C23 on C22 axial", "delta_e_kj_per_mol": 6.0}
{"conformer": "3", "shape": "C1-N2-C3-C4 -78°; N2-C1-C12-C13 -32°; C13 on C14 equatorial; O19 on C18 axial; O21 on C22 equatorial; C23 on C22 axial", "delta_e_kj_per_mol": 19.5}
{"conformer": "4", "shape": "C1-N2-C3-C4 -81°; N2-C1-C12-C13 117°", "delta_e_kj_per_mol": 20.4}
{"conformer": "5", "shape": "C1-N2-C3-C4 -72°; N2-C1-C12-C13 115°", "delta_e_kj_per_mol": 22.1}

C(=N\c1cccc2cocc12)/[C@H]1C[C@H]2NCN[C@H]3OCO[C@]23C1:

{"conformer": "1", "shape": "C1-N2-C3-C4 57°; N2-C1-C12-C13 -81°; C13 on C14 equatorial; O19 on C18 equatorial; O21 on C22 equatorial; C23 on C22 axial; hydrogen bond N15-H···N2 2.12 Å", "delta_e_kj_per_mol": 0.0}
{"conformer": "2", "shape": "C1-N2-C3-C4 -54°; N2-C1-C12-C13 -48°; C13 on C14 equatorial; O19 on C18 equatorial; O21 on C22 equatorial; C23 on C22 axial; hydrogen bond N15-H···N2 2.12 Å", "delta_e_kj_per_mol": 5.4}
{"conformer": "3", "shape": "C1-N2-C3-C4 49°; N2-C1-C12-C13 -41°; C13 on C14 equatorial; O19 on C18 equatorial; O21 on C22 equatorial; C23 on C22 axial; hydrogen bond N15-H···N2 2.19 Å", "delta_e_kj_per_mol": 6.2}